Conformers, computed (gas phase, atoms numbered as in the SMILES, hydrogens last, ±0.004 eV)

**CS(=O)(=O)[C@H](O)CC(=O)CCC(=O)O**

conformer: shape | relative energy (eV)
1: C1-S2-C5-O6 -134°; S2-C5-O6-H19 25°; S2-C5-C7-C8 -66°; C5-C7-C8-O9 -20°; C7-C8-C10-C11 157°; hydrogen bond O6-H···O3 2.01 Å | 0.000
2: C1-S2-C5-O6 -79°; S2-C5-O6-H19 -44°; S2-C5-C7-C8 -103°; C5-C7-C8-O9 -83°; C7-C8-C10-C11 -150°; hydrogen bond O6-H···O4 2.17 Å | 0.064
3: C1-S2-C5-O6 -52°; S2-C5-O6-H19 179°; S2-C5-C7-C8 -179°; C5-C7-C8-O9 -9°; C7-C8-C10-C11 179°; hydrogen bond O6-H···O9 2.05 Å | 0.068
4: C1-S2-C5-O6 -66°; S2-C5-O6-H19 -52°; S2-C5-C7-C8 -166°; C5-C7-C8-O9 28°; C7-C8-C10-C11 -172° | 0.073
5: C1-S2-C5-O6 -67°; S2-C5-O6-H19 -50°; S2-C5-C7-C8 -160°; C5-C7-C8-O9 112°; C7-C8-C10-C11 153°; hydrogen bond O6-H···O3 2.29 Å | 0.074

**CS(=O)(=O)[C@H](O)CC(=O)COC(F)(F)F**

1: C1-S2-C5-O6 -43°; S2-C5-O6-H20 -90°; S2-C5-C7-C8 73°; C5-C7-C8-O9 48°; C7-C8-C10-O11 -32°; hydrogen bond O6-H···O9 1.86 Å | 0.000
2: C1-S2-C5-O6 -45°; S2-C5-O6-H20 -90°; S2-C5-C7-C8 73°; C5-C7-C8-O9 49°; C7-C8-C10-O11 -34°; hydrogen bond O6-H···O9 1.87 Å | 0.006
3: C1-S2-C5-O6 -44°; S2-C5-O6-H20 -91°; S2-C5-C7-C8 74°; C5-C7-C8-O9 49°; C7-C8-C10-O11 -174°; hydrogen bond O6-H···O9 1.86 Å | 0.027
4: C1-S2-C5-O6 -138°; S2-C5-O6-H20 29°; S2-C5-C7-C8 -63°; C5-C7-C8-O9 -40°; C7-C8-C10-O11 174°; hydrogen bond O6-H···O3 2.05 Å | 0.117
5: C1-S2-C5-O6 -134°; S2-C5-O6-H20 27°; S2-C5-C7-C8 -62°; C5-C7-C8-O9 -32°; C7-C8-C10-O11 174°; hydrogen bond O6-H···O4 2.03 Å | 0.122